## Torsional energies of N#CC[C@@H]1CCN=N1 (calculated, gas phase, the rest relaxed at each angle, atoms numbered as in the SMILES, hydrogens last, ±0.1 kcal/mol)

| C2-C3-C4-C5 angle (degrees) | relative energy (kcal/mol) |
| --- | --- |
| -150 | 2.5 |
| -120 | 3.2 |
| -90 | 1.2 |
| -60 | 0.0 |
| -30 | 1.8 |
| 0 | 3.1 |
| 30 | 1.2 |
| 60 | 0.5 |
| 90 | 3.6 |
| 120 | 6.2 |
| 150 | 4.0 |
| 180 | 1.6 |